**Bonds broken and formed (computed, isolated molecules, 298.15 K, bond dissociation enthalpies in kcal/mol, from a machine-learned potential, ±0.5 kcal/mol)**

Cc1ccc(S)s1 + hydrogen peroxide (OO) → Oc1ccc(S)s1 + methanol (CO): ΔH -44.2 kcal/mol
  broken: C-C in Cc1ccc(S)s1 107.7, O-O in hydrogen peroxide (OO) 50.1
  formed: C-O in Oc1ccc(S)s1 110.2, C-O in methanol (CO) 91.8

N=C(CCl)CC(N)=O + hydrogen sulfide (S) → N=C(S)CC(N)=O + chloromethane (CCl): ΔH 2.8 kcal/mol
  broken: C-C in N=C(CCl)CC(N)=O 86.6, S-H in hydrogen sulfide (S) 90.9
  formed: C-S in N=C(S)CC(N)=O 75.6, C-H in chloromethane (CCl) 99.1